# Isomers (computed, gas phase, 298.15 K)

## C9H14N2O3 (±0.6 kcal/mol)

| isomer | ΔH relative to the lowest isomer listed (kcal/mol) |
| --- | --- |
| CC(=O)N[C@@H]1CCC(=O)[C@H](C(N)=O)C1 | 0.0 |
| N[C@@H](CCO)C(=O)NCc1ccco1 | 39.5 |
| COCCNC(=O)[C@@H](N)c1ccco1 | 50.9 |
| C=CC[C@@H](C(=O)NCC1CC1)[N+](=O)[O-] | 116.0 |
| C#C[C@@H](C[N+](=O)[O-])C(=O)NCC(C)C | 118.4 |
| C#CCNC(=O)[C@@H](C[N+](=O)[O-])C(C)C | 120.4 |

## C7H14N5OP (±0.2 kcal/mol)

| isomer | ΔH relative to the lowest isomer listed (kcal/mol) |
| --- | --- |
| CC(C)[C@@H](C(N)=O)[P@@](C)n1cnnn1 | 0.0 |
| CC(C)[C@@H](C(N)=O)[P@](C)n1cnnn1 | 0.1 |

## C3H8O4S (±0.4 kcal/mol)

| isomer | ΔH relative to the lowest isomer listed (kcal/mol) |
| --- | --- |
| CS(=O)(=O)[C@@H](O)CO | 0.0 |
| C[C@@H](OO)S(C)(=O)=O | 56.9 |
| CS(=O)(=O)CCOO | 59.3 |
| COOCS(C)(=O)=O | 70.5 |

## C11H7NO (±0.6 kcal/mol)

| isomer | ΔH relative to the lowest isomer listed (kcal/mol) |
| --- | --- |
| N#Cc1cccc2ccc(O)cc12 | 0.0 |
| N#Cc1ccc2cccc(O)c2c1 | 1.2 |
| 2-(4-cyanophenyl)furan, N#Cc1ccc(-c2ccco2)cc1 | 20.2 |
| C#Cc1ccc2ccc(O)nc2c1 | 28.9 |
| C=Cc1ccc2cc(C#N)oc2c1 | 30.2 |
| C#Cc1ccc2ccc(O)cc2n1 | 39.0 |
| C#Cc1c[nH]c2cc(C=O)ccc12 | 40.7 |
| C#Cc1ccc2c(C=O)c[nH]c2c1 | 40.7 |

## C14H24 (±0.2 kcal/mol)

| isomer | ΔH relative to the lowest isomer listed (kcal/mol) |
| --- | --- |
| C1CC[C@@H]2C[C@@H]3CCC[C@H]3C[C@H]2CC1 | 0.0 |
| C1CC[C@@H]2C[C@@H]3CCC[C@H]3C[C@@H]2CC1 | 1.0 |
| C1CC[C@@H]2C[C@@H]3CCC[C@@H]3C[C@@H]2CC1 | 1.9 |
| C1CC[C@@H]2C[C@H]3CCC[C@@H]3C[C@H]2CC1 | 4.9 |

## C11H14F6N4O3 (±0.3 kcal/mol)

| isomer | ΔH relative to the lowest isomer listed (kcal/mol) |
| --- | --- |
| CO[C@@H]1C[C@@H](C(F)(F)F)[C@H](N/C=N\O)C[C@@]1(NOC#N)C(F)(F)F | 0.0 |
| CO[C@@H]1C[C@@H](C(F)(F)F)[C@H](N/C=N/O)C[C@]1(NOC#N)C(F)(F)F | 0.1 |
| CO[C@@H]1C[C@@H](C(F)(F)F)[C@@H](N/C=N/O)C[C@]1(NOC#N)C(F)(F)F | 4.2 |
| CO[C@@H]1C[C@@H](C(F)(F)F)[C@@H](N/C=N\O)C[C@]1(NOC#N)C(F)(F)F | 6.6 |

## C6H8N2O (±0.4 kcal/mol)

| isomer | ΔH relative to the lowest isomer listed (kcal/mol) |
| --- | --- |
| NCc1cnccc1O | 0.0 |
| Nc1ccncc1CO | 1.5 |
| NCc1ccncc1O | 2.9 |
| Nc1cnccc1CO | 4.6 |
| Nc1cncc(CO)c1 | 7.1 |
| NCc1cncc(O)c1 | 8.2 |
| COc1cnccc1N | 11.1 |
| COc1ccncc1N | 11.6 |
| COc1cncc(N)c1 | 13.9 |
| C=Cc1nc(CO)c[nH]1 | 15.0 |
| Oc1nc(C2CC2)c[nH]1 | 18.3 |
| Oc1c[nH]c(C2CC2)n1 | 18.8 |

## C4H10N2O (±0.17 kcal/mol)

| isomer | ΔH relative to the lowest isomer listed (kcal/mol) |
| --- | --- |
| NN[C@@H]1CC[C@@H]1O | 0.0 |
| NN[C@@H]1CC[C@H]1O | 0.3 |